# Bond lengths and angles, calculated (isolated molecules, atoms numbered as in the SMILES, hydrogens last)

## CC(C)C/C=N/CC(C)(C)C

| bond | length (Å) |
| --- | --- |
| C1-C2 | 1.523 |
| C2-C3 | 1.524 |
| C2-C4 | 1.531 |
| C4-C5 | 1.494 |
| C5=N6 | 1.268 |
| N6-C7 | 1.451 |
| C7-C8 | 1.533 |
| C8-C9 | 1.526 |
| C8-C10 | 1.526 |
| C8-C11 | 1.526 |

| angle | value (degrees) |
| --- | --- |
| C1-C2-C3 | 110.8 |
| C1-C2-C4 | 110.2 |
| C3-C2-C4 | 111.1 |
| C2-C4-C5 | 112.7 |
| C4-C5-N6 | 122.6 |
| C5-N6-C7 | 117.3 |
| N6-C7-C8 | 112.1 |
| C7-C8-C9 | 107.8 |
| C7-C8-C10 | 110.0 |
| C7-C8-C11 | 109.8 |
| C9-C8-C10 | 109.7 |
| C9-C8-C11 | 109.7 |
| C10-C8-C11 | 109.8 |

## C=Cc1cc(OCC)oc1C(N)=O

| bond | length (Å) |
| --- | --- |
| C1=C2 | 1.337 |
| C2-C3 | 1.454 |
| C3:C4 | 1.439 |
| C4:C5 | 1.359 |
| C5-O6 | 1.327 |
| O6-C7 | 1.431 |
| C7-C8 | 1.506 |
| C5:O9 | 1.344 |
| O9:C10 | 1.382 |
| C10-C11 | 1.467 |
| C11-N12 | 1.357 |
| C11=O13 | 1.220 |
| C10:C3 | 1.365 |

| angle | value (degrees) |
| --- | --- |
| C1-C2-C3 | 123.5 |
| C2-C3-C4 | 127.6 |
| C2-C3-C10 | 126.3 |
| C4-C3-C10 | 106.0 |
| C3-C4-C5 | 105.5 |
| C4-C5-O6 | 134.6 |
| C4-C5-O9 | 112.1 |
| O6-C5-O9 | 113.3 |
| C5-O6-C7 | 113.9 |
| O6-C7-C8 | 107.5 |
| C5-O9-C10 | 106.1 |
| O9-C10-C11 | 117.2 |
| O9-C10-C3 | 110.2 |
| C11-C10-C3 | 132.6 |

## C1CN[C@H]2[C@H](O[C@H]3CN3)CCC[C@@H]2NC1

| bond | length (Å) |
| --- | --- |
| C1-C2 | 1.523 |
| C2-N3 | 1.463 |
| N3-C4 | 1.457 |
| C4-C5 | 1.523 |
| C5-O6 | 1.433 |
| O6-C7 | 1.386 |
| C7-C8 | 1.465 |
| C8-N9 | 1.484 |
| C5-C10 | 1.516 |
| C10-C11 | 1.523 |
| C11-C12 | 1.522 |
| C12-C13 | 1.525 |
| C13-N14 | 1.460 |
| N14-C15 | 1.457 |
| C15-C1 | 1.532 |
| C13-C4 | 1.533 |
| N9-C7 | 1.458 |

| angle | value (degrees) |
| --- | --- |
| C2-C1-C15 | 114.2 |
| C1-C2-N3 | 111.0 |
| C2-N3-C4 | 117.2 |
| N3-C4-C5 | 106.9 |
| N3-C4-C13 | 112.9 |
| C5-C4-C13 | 110.5 |
| C4-C5-O6 | 107.0 |
| C4-C5-C10 | 112.4 |
| O6-C5-C10 | 111.2 |
| C5-O6-C7 | 112.7 |
| O6-C7-C8 | 115.9 |
| O6-C7-N9 | 118.3 |
| C8-C7-N9 | 61.0 |
| C7-C8-N9 | 59.3 |

## C1CN[C@H]2[C@@H](CCC[C@H]2O[C@H]2CN2)NC1

| bond | length (Å) |
| --- | --- |
| C1-C2 | 1.531 |
| C2-N3 | 1.457 |
| N3-C4 | 1.453 |
| C4-C5 | 1.534 |
| C5-C6 | 1.523 |
| C6-C7 | 1.524 |
| C7-C8 | 1.525 |
| C8-C9 | 1.520 |
| C9-O10 | 1.437 |
| O10-C11 | 1.376 |
| C11-C12 | 1.465 |
| C12-N13 | 1.482 |
| C5-N14 | 1.462 |
| N14-C15 | 1.463 |
| C15-C1 | 1.526 |
| C9-C4 | 1.528 |
| N13-C11 | 1.462 |

| angle | value (degrees) |
| --- | --- |
| C2-C1-C15 | 113.7 |
| C1-C2-N3 | 116.6 |
| C2-N3-C4 | 114.9 |
| N3-C4-C5 | 116.8 |
| N3-C4-C9 | 110.2 |
| C5-C4-C9 | 109.9 |
| C4-C5-C6 | 109.7 |
| C4-C5-N14 | 111.0 |
| C6-C5-N14 | 109.9 |
| C5-C6-C7 | 111.3 |
| C6-C7-C8 | 110.8 |
| C7-C8-C9 | 111.3 |
| C8-C9-O10 | 106.7 |
| C8-C9-C4 | 111.0 |